Geometry, computed (gas phase, Å, at the energy minimum)

43
C13H22N6OS
O 2.5348 -0.6902 -1.7204
N 0.7966 -2.0102 -2.2840
H -0.8936 0.4854 2.2398
H 1.6191 1.1899 0.6932
C -0.0171 3.0042 -1.4231
H -2.2146 1.2083 0.7561
C -0.2547 -0.3532 1.9595
H -2.8882 -1.8250 -0.6651
C -0.9264 -1.6372 2.4250
H -1.0284 -0.4546 -1.4307
H -1.5016 3.1479 0.1463
C 0.6350 1.1640 0.2235
H 1.7529 1.7912 -1.5261
H 0.2802 0.9613 -1.9131
H -3.2814 0.3176 -0.2935
C 0.0293 -0.2358 0.4465
C -2.2817 0.7497 -0.2357
C -1.2815 -0.4197 -0.3703
H -0.3041 -2.5127 2.2459
H 0.5752 -2.3265 0.2214
N 4.0497 -1.0771 2.0158
H -3.1169 2.0060 -1.5757
H 1.0933 -2.0191 -3.2433
H 0.5081 3.8099 -0.9024
H 0.6825 -0.2229 2.5058
S -2.5473 -1.8692 1.6623
C -1.9924 -1.7405 -0.0500
H 0.0339 1.8539 0.8179
C 1.0463 -1.3609 0.0507
C 3.3318 -0.6613 0.9973
H 3.5941 0.1072 0.2976
H 0.0014 3.2480 -2.4866
H 0.0319 -2.5918 -2.0015
C -1.4661 2.9879 -0.9386
H -1.3750 -2.6142 -0.2727
N 2.2089 -1.3958 0.9246
N -2.1820 1.7612 -1.2916
C 0.7138 1.6818 -1.2222
H -1.1079 -1.5892 3.4978
H -1.9885 3.8333 -1.3872
N 3.3430 -2.0941 2.5723
C 1.5427 -1.3110 -1.3969
N 2.2448 -2.2964 1.9312

Structure: NC(=O)[C@@H](n1cnnn1)[C@@]12CCCCNC[C@@H]1CSCC2

43
C13H22N6OS
C -1.8845 -1.2601 -1.0711
C -0.7407 -0.9590 1.6725
C -0.7525 2.2766 1.2783
H -1.3619 4.1753 0.4768
H 4.1168 0.1296 1.4756
H 0.4596 2.2545 -2.5716
H -1.9696 -2.5940 2.3095
C 2.3492 -0.7660 1.0402
C 1.2888 -3.3258 -0.0521
H 0.0478 -1.1892 2.3912
H -1.4278 -0.2648 2.1633
C -0.8779 2.9834 -1.2201
S -2.9000 -1.9367 0.2504
C 1.2417 -0.7593 -0.0205
H 1.5502 -0.1209 -0.8468
H 3.3696 0.7135 0.0246
N 0.0519 1.9500 -1.6998
H 1.3751 -3.5054 1.0024
H -1.4508 0.7629 -2.6112
H 1.1303 1.6208 0.5361
N 3.3681 0.0894 0.8077
H -1.9139 2.6499 -1.3541
C -1.1274 0.0077 -0.6566
H -0.7610 3.8757 -1.8370
H -0.6264 2.7429 2.2563
H -1.7582 1.8510 1.2880
H 0.1196 -0.0021 -2.4263
C 0.3216 1.1899 1.1225
H -1.2252 -2.0369 -1.4552
H 0.7335 0.9546 2.1070
N 1.2110 -2.1012 -0.5969
H 0.3489 3.8292 0.3055
O 2.3223 -1.5157 1.9988
H -1.8998 0.6657 -0.2538
H -0.9172 -3.0287 0.9766
H -2.5768 -1.0054 -1.8741
C -0.1045 -0.1744 0.4999
N 1.2740 -4.2234 -1.0114
C -0.5913 0.6609 -1.9320
N 1.1979 -3.5199 -2.1696
N 1.1682 -2.2521 -1.9372
C -1.5311 -2.2276 1.3821
C -0.6475 3.3852 0.2318

Structure: NC(=O)[C@@H](n1cnnn1)[C@@]12CCCCNC[C@H]1CSCC2

43
C13H22N6OS
C 0.6267 0.2933 -1.7036
N 0.7238 1.7430 -1.6767
C 1.5173 -2.4799 -0.7021
C 2.5291 -0.3491 0.5956
C -1.5967 0.4389 3.1955
S 2.6457 -2.1518 0.6660
H -2.9461 1.2829 1.7588
H -0.2516 -2.2813 0.4328
O -1.2587 0.4352 -3.2039
C -2.2133 -0.5584 0.9243
H 1.1628 1.2658 0.6831
N 0.3071 -1.1163 -3.6688
H 2.9886 0.0053 -0.3265
H 1.4176 -3.5628 -0.7612
H 3.1490 0.0212 1.4119
H -1.8309 0.1955 -1.0410
C -0.1888 2.7261 -1.7325
H -1.2378 1.2314 0.2368
H -0.5285 -2.1415 -1.2867
H 1.4813 -0.1213 2.8445
C 0.1485 -1.8456 -0.4802
C -1.3113 0.1925 -0.0848
C -0.2070 -0.1068 -2.9256
H 1.9930 -2.1540 -1.6288
C 0.1297 -0.3121 -0.3443
N 1.9393 2.3173 -1.5431
H -1.2402 2.5617 -1.8648
C -2.6558 0.2915 2.1142
H -0.1816 -1.3670 -4.5101
H 1.2367 -1.4612 -3.5286
N -0.3304 0.9353 2.6689
H -1.4664 -0.5269 3.7045
H -3.5417 -0.1582 2.5689
H 0.1462 -1.0741 2.2737
H -3.1050 -0.8885 0.3912
H -1.7501 -1.4702 1.3002
N 1.7459 3.5905 -1.5188
H -1.9536 1.1467 3.9441
H 1.6528 -0.0254 -1.8694
N 0.4251 3.8836 -1.6358
H 0.1243 1.5049 3.3639
C 1.1024 0.1772 0.7644
C 0.6028 -0.0876 2.1940

Structure: NC(=O)[C@@H](n1cnnn1)[C@]12CCCCNC[C@H]1CSCC2

23
C6H11BBrNO3
H 0.3815 2.3104 -1.4272
Br 2.5485 0.9405 1.4031
H 2.1155 1.9701 -1.3525
H 0.9941 2.7996 0.9084
C 0.8070 0.1970 -1.2614
H 0.3585 0.0604 -2.2418
C 1.0047 1.7848 0.5253
H 0.0334 -2.6216 2.2201
H 1.7294 -0.3832 -1.2125
N -2.5201 -0.8182 0.1871
B 0.2562 -1.5597 0.6120
H 1.3871 -2.3100 -0.7902
C -1.5873 -0.4375 -0.7253
C 1.1410 1.6640 -0.9799
H -1.1035 1.6190 0.5768
O -0.2650 -1.7847 1.8562
O 1.0514 -2.5258 0.0804
C -0.1812 -0.2318 -0.1474
C -0.2475 0.9873 0.8291
H -0.3369 0.6993 1.8730
O -1.8704 -0.2290 -1.8900
H -2.2472 -1.1302 1.1019
H -3.4492 -1.0006 -0.1451

Structure: NC(=O)[C@@]1(B(O)O)CC[C@H](Br)C1

43
C14H20BN3O3S2
H 5.3999 -1.1687 0.6906
B -3.1959 0.1767 2.1164
C 5.9393 0.6656 -0.2787
C 5.4668 1.6663 -1.1328
O -4.4284 -1.8886 0.5780
H 6.0965 2.5029 -1.4015
C -2.3381 -0.8277 1.1985
H -1.3956 -2.2149 2.6007
H -3.1402 1.6594 0.1208
C -1.8312 -0.0520 -0.0604
N -2.5519 -3.0722 0.2490
C -2.8195 0.9502 -0.6451
C 3.3948 0.4740 -1.2612
C 5.0826 -0.3731 0.0285
H -3.7062 0.4543 -1.0422
H 0.3685 -0.7336 -1.8936
S 0.3144 -1.8277 1.0382
C 1.2099 -0.6208 -1.2094
H 1.7254 -1.5770 -1.1533
H -3.0711 1.6778 3.3262
H -1.5450 -3.0801 0.1821
C -0.5187 0.6848 0.2342
S -0.4400 2.0736 -0.9699
H -2.5232 2.6340 -2.0078
H 1.6954 1.1957 -2.0881
O -4.5406 0.1735 2.1786
C -2.0535 1.6959 -1.7230
C 0.7031 -0.2469 0.1917
H -1.6110 -0.7884 -0.8413
C -3.2028 -1.9681 0.6648
N 3.8297 -0.4800 -0.4378
H 6.9358 0.6976 0.1343
O -2.4844 1.0974 2.8351
H -1.9181 1.0821 -2.6125
H -3.0952 -3.7950 -0.1882
H -4.8683 -0.5462 1.6048
H -0.8142 -0.5655 2.7194
N 2.1265 0.3406 -1.7785
H 3.7904 2.3269 -2.3040
H -0.5776 1.1465 1.2184
C -1.1268 -1.3339 2.0176
H 1.5309 0.2071 0.7351
C 4.1878 1.5774 -1.6335

Structure: NC(=O)[C@@]1(B(O)O)CS[C@@H](CNc2ccccn2)[C@H]2SCC[C@@H]21

43
C14H20BN3O3S2
H 2.3385 -1.2499 -0.6280
N -2.0008 0.6487 -3.4903
B 1.3952 0.1358 3.6291
C 2.8967 1.5573 -0.1251
S -1.1987 -0.8779 0.4363
O 1.9924 1.1508 4.2829
C -0.0243 -1.9221 -1.8338
S 1.4749 0.9277 -1.0839
C 1.5076 -0.6680 -0.2115
H -5.0255 -1.4448 -2.3222
N -0.7172 2.0832 1.3714
H -0.8140 3.0604 1.1509
C -3.2518 1.0519 -3.7177
H 0.5040 -2.4834 0.1426
N -0.5072 -0.8749 -2.6900
C -2.8980 -1.2990 -2.4036
H 0.9052 -2.3070 -2.2596
H 1.7622 -1.0972 5.0663
C -4.1823 -0.8552 -2.6544
H 0.1412 -0.1597 -2.9761
C 1.9124 -0.3186 1.2270
H -2.7368 -2.2224 -1.8694
H -1.1842 1.4225 0.7665
H 3.3977 1.1247 1.9460
C -4.3797 0.3474 -3.3272
H -1.2523 -0.2638 2.7039
H 1.9433 1.9488 3.7227
H -3.3482 1.9946 -4.2417
H 3.9829 -0.0653 0.7898
C 3.1404 0.5801 1.0406
C 0.7809 0.2631 2.1387
H -0.1814 -1.6336 2.4570
O 1.3360 -1.1008 4.2060
H -0.7358 -2.7467 -1.8437
C -1.8220 -0.5103 -2.8456
C -0.4530 -0.6517 2.0728
C 0.4834 1.7403 1.8814
H 2.6369 2.5489 0.2322
C 0.2736 -1.5445 -0.3744
H 2.2219 -1.2518 1.7100
O 1.2852 2.6111 2.2323
H 3.7687 1.6254 -0.7703
H -5.3679 0.7261 -3.5382

Structure: NC(=O)[C@@]1(B(O)O)CS[C@@H](CNc2ccccn2)[C@H]2SCC[C@H]21